Calculated conformers (gas phase, atoms numbered as in the SMILES, hydrogens last, ±0.1 kcal/mol)

**C#CC[C@@](CS)(NN)c1cncc([C@@H](C)[C@@H]2CCCO2)n1**

conformer	shape	relative energy (kcal/mol)
1	C2-C3-C4-C5 60°; C3-C4-C5-S6 169°; C4-C5-S6-H27 71°; C3-C4-N7-N8 -68°; C4-N7-N8-H29 152°	0.00
2	C2-C3-C4-C5 62°; C3-C4-C5-S6 58°; C4-C5-S6-H27 53°; C3-C4-N7-N8 172°; C4-N7-N8-H29 -87°	1.00
3	C2-C3-C4-C5 60°; C3-C4-C5-S6 59°; C4-C5-S6-H27 51°; C3-C4-N7-N8 171°; C4-N7-N8-H29 -89°	1.22
4	C2-C3-C4-C5 52°; C3-C4-C5-S6 54°; C4-C5-S6-H27 56°; C3-C4-N7-N8 65°; C4-N7-N8-H29 31°	3.38
5	C2-C3-C4-C5 -52°; C3-C4-C5-S6 179°; C4-C5-S6-H27 -78°; C3-C4-N7-N8 -68°; C4-N7-N8-H29 -28°	4.07

**C#CC[C@@](CS)(NN)c1cncc([C@@H](C)[C@H]2CCCO2)n1**

conformer	shape	relative energy (kcal/mol)
1	C2-C3-C4-C5 -59°; C3-C4-C5-S6 177°; C4-C5-S6-H27 -88°; C3-C4-N7-N8 58°; C4-N7-N8-H29 95°	0.00
2	C2-C3-C4-C5 -51°; C3-C4-C5-S6 -58°; C4-C5-S6-H27 79°; C3-C4-N7-N8 68°; C4-N7-N8-H29 90°	0.80
3	C2-C3-C4-C5 53°; C3-C4-C5-S6 64°; C4-C5-S6-H27 -77°; C3-C4-N7-N8 -177°; C4-N7-N8-H29 93°	1.09
4	C2-C3-C4-C5 -52°; C3-C4-C5-S6 -62°; C4-C5-S6-H27 -75°; C3-C4-N7-N8 175°; C4-N7-N8-H29 -91°	1.16
5	C2-C3-C4-C5 -64°; C3-C4-C5-S6 178°; C4-C5-S6-H27 72°; C3-C4-N7-N8 60°; C4-N7-N8-H29 -87°	1.51